A relaxed molecule: calculated positions (Å); atoms in no particular order

atom x y z
Si1 -3.33 0.42 -0.69
C2 -2.07 -0.91 -0.35
H3 3.38 -2.11 0.45
C4 -0.75 -0.71 -0.30
H5 -3.24 1.48 0.34
H6 -2.41 -1.92 -0.18
H7 2.29 -1.42 1.77
H8 1.11 0.62 1.42
H9 1.22 3.12 0.52
C10 2.70 -1.34 0.78
S11 -0.01 0.83 -0.70
H12 -3.13 1.04 -2.01
H13 2.81 -0.22 -1.01
H14 -4.67 -0.19 -0.64
S15 2.30 2.37 0.28
C16 1.45 0.77 0.40
C17 2.39 -0.31 -0.01
H18 -0.05 -1.51 -0.07

Bonds of each atom but hydrogen, with their lengths:
Si1: C2 1.86, H5 1.48, H12 1.47, H14 1.47
C2: Si1 1.86, C4 1.34, H6 1.08
C4: C2 1.34, S11 1.75, H18 1.09
C10: H3 1.08, H7 1.07, C17 1.33
S11: C4 1.75, C16 1.83
S15: H9 1.34, C16 1.82
C16: H8 1.09, S11 1.83, S15 1.82, C17 1.49
C17: C10 1.33, H13 1.09, C16 1.49

Double bonds: C2=C4, C10=C17

SMILES: C=C[C@@H](S)S/C=C\[SiH3]

Atoms in the order of the SMILES: C10, C17, C16, S15, S11, C4, C2, Si1